# Conformers of CO[C@](O)(CC1CC1)OC(F)(F)F (computed, gas phase, atoms numbered as in the SMILES, hydrogens last, machine-learned potential, ±0.1 kcal/mol)

conformer: shape | relative energy (kcal/mol)
1: C1-O2-C3-O4 -53°; O2-C3-O4-H17 -91°; O2-C3-C5-C6 70°; C3-C5-C6-C7 158°; O2-C3-O9-C10 -153° | 0.00
2: C1-O2-C3-O4 -173°; O2-C3-O4-H17 29°; O2-C3-C5-C6 56°; C3-C5-C6-C7 -167°; O2-C3-O9-C10 -82° | 0.89
3: C1-O2-C3-O4 -53°; O2-C3-O4-H17 -80°; O2-C3-C5-C6 67°; C3-C5-C6-C7 157°; O2-C3-O9-C10 72° | 0.99
4: C1-O2-C3-O4 70°; O2-C3-O4-H17 58°; O2-C3-C5-C6 -169°; C3-C5-C6-C7 162°; O2-C3-O9-C10 43° | 2.16
5: C1-O2-C3-O4 -58°; O2-C3-O4-H17 -60°; O2-C3-C5-C6 72°; C3-C5-C6-C7 -78°; O2-C3-O9-C10 72° | 2.67